# Conformers, calculated (gas phase, atoms numbered as in the SMILES, hydrogens last, from a machine-learned potential, ±0.1 kcal/mol)

## NNc1ccc(OCn2ncnc2B(O)O[C@@H](N)O)[nH]1

conformer	shape	ΔE (kcal/mol)
1	H21-N1-N2-C3 44°; N1-N2-C3-C4 -7°; C5-C6-O7-C8 98°; C6-O7-C8-N9 -68°; O7-C8-N9-N10 -80°; hydrogen bond O15-H···N12 2.29 Å; hydrogen bond N18-H···O15 2.15 Å	0.00
2	H21-N1-N2-C3 -159°; N1-N2-C3-C4 -139°; C5-C6-O7-C8 99°; C6-O7-C8-N9 83°; O7-C8-N9-N10 79°	1.33
3	H21-N1-N2-C3 24°; N1-N2-C3-C4 -92°; C5-C6-O7-C8 29°; C6-O7-C8-N9 142°; O7-C8-N9-N10 103°	5.00
4	H21-N1-N2-C3 158°; N1-N2-C3-C4 107°; C5-C6-O7-C8 -26°; C6-O7-C8-N9 -147°; O7-C8-N9-N10 -100°	5.11
5	H21-N1-N2-C3 83°; N1-N2-C3-C4 -136°; C5-C6-O7-C8 8°; C6-O7-C8-N9 -78°; O7-C8-N9-N10 113°	9.28

## NN(Cc1ccccc1)C(=O)O

conformer	shape	ΔE (kcal/mol)
1	H13-N1-N2-C3 74°; N1-N2-C3-C4 58°; N2-C3-C4-C5 -109°; N1-N2-C10-O11 -167°; N2-C10-O12-H22 -5°	0.00
2	H13-N1-N2-C3 140°; N1-N2-C3-C4 70°; N2-C3-C4-C5 89°; N1-N2-C10-O11 9°; N2-C10-O12-H22 -177°	0.87
3	H13-N1-N2-C3 137°; N1-N2-C3-C4 72°; N2-C3-C4-C5 85°; N1-N2-C10-O11 -170°; N2-C10-O12-H22 178°	1.02

## CN(C)c1cnc(CN(C#N)c2ccc[nH]2)o1

conformer	shape	ΔE (kcal/mol)
1	C1-N2-C4-C5 -138°; N6-C7-C8-N9 44°; C7-C8-N9-C10 63°; C8-N9-C12-C13 -120°; hydrogen bond N16-H···N6 2.05 Å	0.00
2	C1-N2-C4-C5 -6°; N6-C7-C8-N9 57°; C7-C8-N9-C10 61°; C8-N9-C12-C13 -126°; hydrogen bond N16-H···N6 2.05 Å	0.02
3	C1-N2-C4-C5 5°; N6-C7-C8-N9 27°; C7-C8-N9-C10 69°; C8-N9-C12-C13 -113°; hydrogen bond N16-H···N6 2.08 Å	0.33
4	C1-N2-C4-C5 -8°; N6-C7-C8-N9 121°; C7-C8-N9-C10 90°; C8-N9-C12-C13 -5°	1.84

## C=C[C@@H]1[C@@H]2CCNC[C@@H]2C[C@@H]1[C@H](O)Br

conformer	shape	ΔE (kcal/mol)
1	C1-C2-C3-C4 -108°; C10-C11-C12-O13 173°; C11-C12-O13-H32 179°; C3 on C4 equatorial; C10 on C9 axial	0.00
2	C1-C2-C3-C4 -123°; C10-C11-C12-O13 67°; C11-C12-O13-H32 -54°; C3 on C4 equatorial; C10 on C9 axial	0.12
3	C1-C2-C3-C4 -125°; C10-C11-C12-O13 -62°; C11-C12-O13-H32 -56°	0.32
4	C1-C2-C3-C4 -110°; C10-C11-C12-O13 178°; C11-C12-O13-H32 -45°; C3 on C4 equatorial; C10 on C9 axial	0.62
5	C1-C2-C3-C4 -127°; C10-C11-C12-O13 -179°; C11-C12-O13-H32 -55°	2.79

## C=C[C@@H]1[C@@H]2CCNC[C@H]2C[C@@H]1[C@@H](O)Br

conformer	shape	ΔE (kcal/mol)
1	C1-C2-C3-C4 -127°; C10-C11-C12-O13 56°; C11-C12-O13-H32 -179°; C3 on C4 equatorial; C10 on C9 equatorial	0.00
2	C1-C2-C3-C4 -126°; C10-C11-C12-O13 -175°; C11-C12-O13-H32 57°; C3 on C4 equatorial; C10 on C9 equatorial	0.12
3	C1-C2-C3-C4 -128°; C10-C11-C12-O13 56°; C11-C12-O13-H32 -179°; C3 on C4 equatorial; C10 on C9 equatorial	0.53
4	C1-C2-C3-C4 -128°; C10-C11-C12-O13 -46°; C11-C12-O13-H32 -174°; C3 on C4 equatorial; C10 on C9 equatorial	0.86

## C=C[C@@H]1[C@H]2CCNC[C@@H]2C[C@@H]1[C@@H](O)Br

conformer	shape	ΔE (kcal/mol)
1	C1-C2-C3-C4 -124°; C10-C11-C12-O13 -55°; C11-C12-O13-H32 -179°; C3 on C4 equatorial; C10 on C9 equatorial	0.00
2	C1-C2-C3-C4 13°; C10-C11-C12-O13 -52°; C11-C12-O13-H32 -172°; C3 on C4 equatorial; C10 on C9 equatorial	0.83
3	C1-C2-C3-C4 -121°; C10-C11-C12-O13 48°; C11-C12-O13-H32 179°; C3 on C4 equatorial; C10 on C9 equatorial	2.39
4	C1-C2-C3-C4 15°; C10-C11-C12-O13 45°; C11-C12-O13-H32 -180°; C3 on C4 equatorial; C10 on C9 equatorial	2.59
5	C1-C2-C3-C4 -112°; C10-C11-C12-O13 49°; C11-C12-O13-H32 179°; C3 on C4 equatorial; C10 on C9 equatorial	2.96